Distorted molecules: computed positions (Å) and forces (eV/Å, ±0.009); atoms in the order of the SMILES, hydrogens last

**CC(=O)NCC(=O)OC(=O)CC(N)=O**

Energy above the relaxed shape: 9.360 eV

C1: at (-1.055, 2.651, 0.706); force (-5.094, -3.994, -9.291)
C2: at (-0.079, 2.172, -0.647); force (-7.201, -1.806, 6.423)
O3: at (0.924, 2.681, -0.834); force (5.886, 3.465, -1.741)
N4: at (-0.516, 1.078, -1.280); force (15.500, 18.920, -11.670)
C5: at (0.509, 0.738, -2.288); force (-1.816, -3.300, -1.222)
C6: at (1.915, 0.208, -1.725); force (-19.579, 2.270, 9.471)
O7: at (2.759, 0.061, -2.317); force (17.434, -2.518, -10.943)
O8: at (1.706, -0.305, -0.412); force (-0.815, -3.162, 0.584)
C9: at (0.883, -1.571, -0.360); force (-1.641, 3.225, -1.354)
O10: at (0.264, -2.065, -1.287); force (2.350, 0.827, 1.880)
C11: at (0.620, -1.859, 1.098); force (9.657, -3.116, -0.726)
C12: at (-0.554, -1.514, 1.652); force (-7.158, 8.370, -11.359)
N13: at (-1.076, -2.131, 2.514); force (-6.663, -5.837, 11.941)
O14: at (-1.442, -0.800, 0.892); force (3.701, -0.880, 2.327)
H15: at (-1.808, 3.323, 0.144); force (1.369, -0.307, 1.371)
H16: at (-0.474, 3.036, 1.357); force (3.586, 2.629, 4.652)
H17: at (-1.711, 1.749, 0.895); force (1.198, 0.906, 0.648)
H18: at (-0.926, 0.489, -1.014); force (-13.947, -18.846, 9.499)
H19: at (-0.037, -0.138, -2.979); force (1.889, 1.833, 1.950)
H20: at (0.707, 1.498, -3.014); force (0.043, 0.738, 0.066)
H21: at (0.915, -3.003, 1.147); force (-1.093, 1.878, 0.313)
H22: at (1.480, -1.409, 1.749); force (-1.184, -0.505, -1.299)
H23: at (-2.093, -1.948, 2.984); force (3.561, -0.221, -2.191)
H24: at (-0.501, -2.772, 3.015); force (0.019, -0.573, 0.672)

**CC(=O)CCC(=O)NC[C@@H]1CO1**

Energy above the relaxed shape: 1.978 eV

C1: at (3.325, 1.200, -1.225); force (-0.289, 0.332, -1.562)
C2: at (1.792, 1.015, -1.246); force (0.328, 0.252, -0.828)
O3: at (1.063, 1.657, -0.523); force (0.028, -0.312, -0.024)
C4: at (1.205, 0.035, -2.332); force (1.294, -0.085, 3.165)
C5: at (-0.216, -0.275, -2.030); force (-0.768, 0.784, -0.795)
C6: at (-0.364, -0.930, -0.707); force (2.405, -3.756, 2.870)
O7: at (0.533, -1.746, -0.225); force (-3.018, 2.955, -1.866)
N8: at (-1.550, -0.741, -0.060); force (0.268, -0.671, 1.027)
C9: at (-1.823, -1.178, 1.336); force (6.393, 1.397, -0.398)
C10: at (-1.481, -0.014, 2.334); force (7.761, -5.816, -3.475)
C11: at (-2.135, 0.105, 3.564); force (-4.186, -3.427, 0.116)
O12: at (-2.353, 0.881, 2.422); force (-5.119, 6.445, -0.001)
H13: at (3.633, 2.116, -0.644); force (-0.396, -1.188, -0.629)
H14: at (3.771, 0.270, -0.849); force (0.027, 0.364, 0.064)
H15: at (3.642, 1.281, -2.340); force (-0.297, 0.010, 1.881)
H16: at (1.806, -0.857, -2.262); force (0.171, -0.553, 0.206)
H17: at (1.431, 0.394, -3.273); force (-0.016, 1.142, -2.052)
H18: at (-0.636, -0.902, -2.820); force (-0.014, -0.187, 0.239)
H19: at (-0.810, 0.646, -2.039); force (0.062, -0.098, 0.028)
H20: at (-1.995, 0.111, -0.256); force (-0.712, 1.113, -0.685)
H21: at (-2.761, -1.468, 1.450); force (-4.296, -1.109, 0.330)
H22: at (-1.130, -2.027, 1.511); force (-0.474, 0.459, -0.025)
H23: at (-0.341, 0.342, 2.294); force (-2.260, -0.885, -0.165)
H24: at (-1.682, 0.516, 4.343); force (1.839, 2.026, 3.047)
H25: at (-3.009, -0.570, 3.830); force (1.267, 0.809, -0.468)

**CC#CCNC(=O)[C@@H](N)[C@H]1CO1**

Energy above the relaxed shape: 0.149 eV

C1: at (4.573, 1.634, -1.594); force (-0.561, -2.279, 2.640)
C2: at (3.179, 1.694, -1.168); force (-0.040, -0.034, 0.061)
C3: at (2.025, 1.753, -0.822); force (0.007, -0.002, -0.010)
C4: at (0.632, 1.806, -0.386); force (-0.013, 0.030, 0.003)
N5: at (0.121, 0.474, -0.132); force (-0.041, 0.004, -0.007)
C6: at (-1.197, 0.207, -0.202); force (0.018, 0.018, 0.018)
O7: at (-2.050, 1.037, -0.477); force (0.011, -0.009, -0.005)
C8: at (-1.578, -1.233, 0.131); force (0.016, -0.012, 0.010)
N9: at (-0.430, -2.134, 0.065); force (-0.031, -0.016, 0.042)
C10: at (-2.123, -1.264, 1.532); force (0.015, 0.014, -0.015)
C11: at (-3.553, -1.161, 1.784); force (0.007, 0.002, -0.008)
O12: at (-2.885, -2.430, 1.851); force (-0.016, -0.018, 0.013)
H13: at (4.825, 0.631, -1.934); force (-0.011, -0.031, 0.063)
H14: at (4.739, 2.270, -2.349); force (0.614, 2.383, -2.817)
H15: at (5.240, 1.892, -0.774); force (-0.003, -0.042, 0.059)
H16: at (0.001, 2.263, -1.148); force (0.013, -0.012, 0.016)
H17: at (0.548, 2.427, 0.509); force (-0.003, -0.009, -0.014)
H18: at (0.737, -0.279, 0.129); force (0.006, -0.006, -0.004)
H19: at (-2.392, -1.499, -0.549); force (-0.007, 0.001, -0.007)
H20: at (-0.676, -3.010, 0.511); force (0.013, 0.022, -0.014)
H21: at (-0.205, -2.349, -0.897); force (0.006, -0.006, -0.027)
H22: at (-1.426, -0.964, 2.307); force (0.003, 0.000, 0.001)
H23: at (-3.898, -0.781, 2.735); force (0.001, 0.002, 0.008)
H24: at (-4.222, -1.039, 0.944); force (-0.007, 0.001, -0.008)